Calculated conformers of C=CCO/C=C\CO (isolated molecules, atoms numbered as in the SMILES, hydrogens last, ±0.1 kcal/mol)

conformer: shape, ΔE (kcal/mol)
- 1: C1-C2-C3-O4 -123°; C2-C3-O4-C5 72°; C3-O4-C5-C6 -165°; C5-C6-C7-O8 122°; C6-C7-O8-H18 -54°, 0.00
- 2: C1-C2-C3-O4 125°; C2-C3-O4-C5 -70°; C3-O4-C5-C6 -178°; C5-C6-C7-O8 118°; C6-C7-O8-H18 -56°, 0.02
- 3: C1-C2-C3-O4 125°; C2-C3-O4-C5 178°; C3-O4-C5-C6 176°; C5-C6-C7-O8 -116°; C6-C7-O8-H18 57°, 0.58
- 4: C1-C2-C3-O4 125°; C2-C3-O4-C5 171°; C3-O4-C5-C6 171°; C5-C6-C7-O8 120°; C6-C7-O8-H18 -57°, 0.60